Reaction thermochemistry (computed, gas phase, 298.15 K, ±0.6 kcal/mol):

reaction: type | reaction enthalpy (kcal/mol) | Gibbs energy of reaction (kcal/mol)
N#Cc1cccnc1Br + water, O -> NC(=O)c1cccnc1Br: addition of water to the C≡N bond | -18.2 | -6.7
N#Cc1cccnc1Br + hydrogen chloride, Cl -> N#Cc1cccnc1Cl + hydrogen bromide, Br: exchange of bromine for chlorine | 0.5 | 0.5
N#Cc1cccnc1C1CC1 + chlorine, ClCl -> N#Cc1cccnc1C1CC1Cl + hydrogen chloride, Cl: chlorination of a saturated carbon | -27.5 | -26.9
N#Cc1cccnc1C1CC1 + hydrogen, [H][H] -> CCCc1ncccc1C#N: opening of the three-membered ring with hydrogen | -34.3 | -26.7
N#Cc1cccnc1C=O + hydrogen peroxide, OO -> N#Cc1cccnc1C(=O)O + water, O: oxidation of the C(=O)-H group with hydrogen peroxide | -86.8 | -85.0
N#Cc1cccnc1C=O + methylamine, CN -> CN=Cc1ncccc1C#N + water, O: imine formation with methylamine | -7.5 | -6.2
N#Cc1cccnc1CN + nitric acid, O[N+](=O)[O-] -> N#Cc1c([N+](=O)[O-])ccnc1CN + water, O: nitration of the aromatic ring with nitric acid | -21.7 | -20.3
N#Cc1cccnc1CN + methane, C -> methylamine, CN + Cc1ncccc1C#N: exchange of groups with methane | 3.6 | 1.4
N#Cc1cccnc1CO + methane, C -> methanol, CO + Cc1ncccc1C#N: exchange of groups with methane | 5.4 | 2.9
N#Cc1cccnc1CO -> N#Cc1cccnc1C=O + hydrogen, [H][H]: loss of hydrogen from the alcohol | 21.5 | 12.9
N#Cc1cccnc1N + chlorine, ClCl -> N#Cc1cc(Cl)cnc1N + hydrogen chloride, Cl: chlorination of the aromatic ring | -26.9 | -26.5
N#Cc1cccnc1N + water, O -> NC(=O)c1cccnc1N: addition of water to the C≡N bond | -19.2 | -7.4
N#Cc1cccnc1S + nitric acid, O[N+](=O)[O-] -> N#Cc1cc([N+](=O)[O-])cnc1S + water, O: nitration of the aromatic ring with nitric acid | -26.0 | -24.7
N#Cc1cccnc1S + chlorine, ClCl -> N#Cc1ccc(Cl)nc1S + hydrogen chloride, Cl: chlorination of the aromatic ring | -29.8 | -29.4
N#Cc1cccnc1[N+](=O)[O-] + nitric acid, O[N+](=O)[O-] -> N#Cc1cc([N+](=O)[O-])cnc1[N+](=O)[O-] + water, O: nitration of the aromatic ring with nitric acid | -22.5 | -21.5
N#Cc1cccnc1[N+](=O)[O-] + nitric acid, O[N+](=O)[O-] -> N#Cc1ccc([N+](=O)[O-])nc1[N+](=O)[O-] + water, O: nitration of the aromatic ring with nitric acid | -22.5 | -21.5